## Geometry, calculated (gas phase, Å, at the energy minimum)

### C1CC[C@H](CC2CC2)[C@@H]2CC[C@@H]2C1, C13H22

Rotational constants (GHz): 1.376, 0.488, 0.431

35
C1CC[C@H](CC2CC2)[C@@H]2CC[C@@H]2C1 C13H22
C 1.415 2.324 1.449
C -0.098 2.295 1.272
C -0.743 0.912 1.214
C -0.506 0.147 -0.093
C -1.670 -0.820 -0.343
C -1.612 -1.558 -1.654
C -2.020 -0.837 -2.908
C -2.892 -1.929 -2.344
C 0.824 -0.597 -0.177
C 1.088 -1.652 0.931
C 2.166 -0.732 1.546
C 2.132 0.130 0.260
C 2.220 1.647 0.344
H 1.675 1.885 2.415
H 1.729 3.369 1.504
H -0.547 2.854 2.097
H -0.360 2.835 0.357
H -0.426 0.310 2.071
H -1.821 1.047 1.329
H -0.519 0.881 -0.909
H -1.727 -1.539 0.481
H -2.603 -0.249 -0.314
H -0.806 -2.271 -1.762
H -1.481 -1.038 -3.821
H -2.366 0.181 -2.799
H -2.935 -2.866 -2.878
H -3.816 -1.634 -1.868
H 0.906 -1.002 -1.186
H 0.246 -1.900 1.576
H 1.499 -2.579 0.533
H 3.121 -1.188 1.801
H 1.794 -0.202 2.420
H 2.929 -0.207 -0.406
H 3.272 1.912 0.485
H 1.929 2.070 -0.623

### CSC[C@H](C)P(C)(C)=O, C6H15OPS

Rotational constants (GHz): 1.698, 0.875, 0.739

24
CSC[C@H](C)P(C)(C)=O C6H15OPS
C -0.863 -0.268 3.019
S -0.578 -1.578 1.807
C -1.533 -0.930 0.402
C -0.691 -0.458 -0.787
C 0.125 -1.590 -1.403
P 0.283 1.029 -0.364
C 0.583 1.820 -1.957
C 1.918 0.503 0.178
O -0.415 1.905 0.604
H -1.906 -0.262 3.328
H -0.240 -0.502 3.880
H -0.587 0.698 2.604
H -2.197 -1.726 0.065
H -2.142 -0.110 0.777
H -1.402 -0.090 -1.538
H 0.719 -1.253 -2.252
H -0.540 -2.379 -1.756
H 0.799 -2.024 -0.665
H 1.253 2.666 -1.808
H 1.030 1.133 -2.675
H -0.363 2.189 -2.348
H 2.425 -0.088 -0.583
H 2.500 1.401 0.384
H 1.821 -0.085 1.088